Computed bond lengths and angles (isolated molecules, atoms numbered as in the SMILES, hydrogens last)

COC(=O)[C@@H]1CCCO[C@@H]1OC(F)(F)F:

bond: length (Å)
C1-O2: 1.433
O2-C3: 1.341
C3=O4: 1.202
C3-C5: 1.511
C5-C6: 1.522
C6-C7: 1.524
C7-C8: 1.514
C8-O9: 1.433
O9-C10: 1.380
C10-O11: 1.447
O11-C12: 1.342
C12-F13: 1.323
C12-F14: 1.332
C12-F15: 1.338
C10-C5: 1.526

angle: value (degrees)
C1-O2-C3: 114.6
O2-C3-O4: 123.9
O2-C3-C5: 110.8
O4-C3-C5: 125.2
C3-C5-C6: 112.1
C3-C5-C10: 110.8
C6-C5-C10: 111.0
C5-C6-C7: 109.2
C6-C7-C8: 109.8
C7-C8-O9: 111.3
C8-O9-C10: 114.2
O9-C10-O11: 111.3
O9-C10-C5: 112.7
O11-C10-C5: 105.4

C=CC[C@H]1CC[C@@H](c2ccc(N)cc2)CC1:

bond: length (Å)
C1=C2: 1.332
C2-C3: 1.496
C3-C4: 1.536
C4-C5: 1.530
C5-C6: 1.526
C6-C7: 1.532
C7-C8: 1.508
C8:C9: 1.397
C9:C10: 1.387
C10:C11: 1.396
C11-N12: 1.400
C11:C13: 1.393
C13:C14: 1.390
C7-C15: 1.532
C15-C16: 1.526
C16-C4: 1.531
C14:C8: 1.393

angle: value (degrees)
C1-C2-C3: 124.7
C2-C3-C4: 112.8
C3-C4-C5: 111.4
C3-C4-C16: 112.5
C5-C4-C16: 109.7
C4-C5-C6: 112.5
C5-C6-C7: 111.5
C6-C7-C8: 111.9
C6-C7-C15: 110.2
C8-C7-C15: 112.3
C7-C8-C9: 121.4
C7-C8-C14: 121.2
C9-C8-C14: 117.3
C8-C9-C10: 121.5

CN(C/N=C/[C@@H]1C[C@@H]2CCCC[C@@]23CCCN[C@@H]3C1)[C@H]1CS1:

bond: length (Å)
C1-N2: 1.452
N2-C3: 1.455
C3-N4: 1.447
N4=C5: 1.269
C5-C6: 1.497
C6-C7: 1.521
C7-C8: 1.532
C8-C9: 1.533
C9-C10: 1.528
C10-C11: 1.526
C11-C12: 1.528
C12-C13: 1.538
C13-C14: 1.540
C14-C15: 1.527
C15-C16: 1.520
C16-N17: 1.459
N17-C18: 1.457
C18-C19: 1.518
N2-C20: 1.404
C20-C21: 1.465
C21-S22: 1.825
C19-C6: 1.532
S22-C20: 1.896
C13-C8: 1.544
C18-C13: 1.542

angle: value (degrees)
C1-N2-C3: 110.7
C1-N2-C20: 116.4
C3-N2-C20: 111.4
N2-C3-N4: 110.7
C3-N4-C5: 116.4
N4-C5-C6: 123.0
C5-C6-C7: 113.4
C5-C6-C19: 109.5
C7-C6-C19: 110.8
C6-C7-C8: 112.6
C7-C8-C9: 110.5
C7-C8-C13: 112.3
C9-C8-C13: 111.4
C8-C9-C10: 112.5

CN(C/N=C/[C@@H]1C[C@@H]2CCCC[C@@]23CCCN[C@H]3C1)[C@@H]1CS1:

bond: length (Å)
C1-N2: 1.455
N2-C3: 1.452
C3-N4: 1.451
N4=C5: 1.268
C5-C6: 1.496
C6-C7: 1.532
C7-C8: 1.531
C8-C9: 1.534
C9-C10: 1.528
C10-C11: 1.526
C11-C12: 1.528
C12-C13: 1.539
C13-C14: 1.541
C14-C15: 1.524
C15-C16: 1.516
C16-N17: 1.455
N17-C18: 1.464
C18-C19: 1.522
N2-C20: 1.402
C20-C21: 1.469
C21-S22: 1.820
C19-C6: 1.521
S22-C20: 1.896
C13-C8: 1.546
C18-C13: 1.544

angle: value (degrees)
C1-N2-C3: 113.4
C1-N2-C20: 116.7
C3-N2-C20: 113.0
N2-C3-N4: 111.4
C3-N4-C5: 117.0
N4-C5-C6: 123.0
C5-C6-C7: 108.3
C5-C6-C19: 112.2
C7-C6-C19: 110.4
C6-C7-C8: 113.2
C7-C8-C9: 110.0
C7-C8-C13: 111.9
C9-C8-C13: 111.4
C8-C9-C10: 112.8

C#CS[C@@H]1[C@@](O)(C#N)O[C@@]2(S)CCC[C@]12Cl:

bond: length (Å)
C1#C2: 1.209
C2-S3: 1.685
S3-C4: 1.819
C4-C5: 1.593
C5-O6: 1.385
C5-C7: 1.476
C7#N8: 1.155
C5-O9: 1.433
O9-C10: 1.402
C10-S11: 1.873
C10-C12: 1.515
C12-C13: 1.563
C13-C14: 1.565
C14-C15: 1.514
C15-Cl16: 1.819
C15-C4: 1.524
C15-C10: 1.526

angle: value (degrees)
C1-C2-S3: 178.3
C2-S3-C4: 97.0
S3-C4-C5: 110.9
S3-C4-C15: 116.0
C5-C4-C15: 101.3
C4-C5-O6: 113.9
C4-C5-C7: 110.3
C4-C5-O9: 106.9
O6-C5-C7: 106.7
O6-C5-O9: 111.5
C7-C5-O9: 107.4
C5-C7-N8: 177.9
C5-O9-C10: 106.6
O9-C10-S11: 109.4

C#CS[C@@H]1[C@@](O)(C#N)O[C@]2(S)CCC[C@@]12Cl:

bond: length (Å)
C1#C2: 1.209
C2-S3: 1.686
S3-C4: 1.807
C4-C5: 1.580
C5-O6: 1.379
C5-C7: 1.479
C7#N8: 1.155
C5-O9: 1.437
O9-C10: 1.403
C10-S11: 1.865
C10-C12: 1.515
C12-C13: 1.563
C13-C14: 1.566
C14-C15: 1.514
C15-Cl16: 1.817
C15-C4: 1.519
C15-C10: 1.529

angle: value (degrees)
C1-C2-S3: 178.5
C2-S3-C4: 96.8
S3-C4-C5: 110.2
S3-C4-C15: 120.0
C5-C4-C15: 100.7
C4-C5-O6: 114.5
C4-C5-C7: 110.5
C4-C5-O9: 106.3
O6-C5-C7: 106.4
O6-C5-O9: 109.5
C7-C5-O9: 109.6
C5-C7-N8: 178.2
C5-O9-C10: 107.8
O9-C10-S11: 109.7